Computed interaction energies (isolated molecules, molecules kept rigid in the shapes that they have in contact, zero with the same shapes far apart, machine-learned potential, ±0.004 eV)

**C[C@@H](C=O)CF and CC(=O)O (acetic acid), O···H**

{"distance_angstrom": 1.38, "interaction_energy_ev": -0.085}
{"distance_angstrom": 1.58, "interaction_energy_ev": -0.368}
{"distance_angstrom": 1.78, "interaction_energy_ev": -0.427}
{"distance_angstrom": 1.98, "interaction_energy_ev": -0.396}
{"distance_angstrom": 2.18, "interaction_energy_ev": -0.337}
{"distance_angstrom": 2.48, "interaction_energy_ev": -0.247}
{"distance_angstrom": 2.78, "interaction_energy_ev": -0.176}
{"distance_angstrom": 3.28, "interaction_energy_ev": -0.101}
{"distance_angstrom": 3.78, "interaction_energy_ev": -0.060}
{"distance_angstrom": 4.78, "interaction_energy_ev": -0.025}
{"distance_angstrom": 5.78, "interaction_energy_ev": -0.011}
{"distance_angstrom": 7.78, "interaction_energy_ev": -0.004}

**COCCC#N and Fc1ccccc1 (fluorobenzene), C···C**

{"distance_angstrom": 3.07, "interaction_energy_ev": -0.136}
{"distance_angstrom": 3.27, "interaction_energy_ev": -0.213}
{"distance_angstrom": 3.47, "interaction_energy_ev": -0.230}
{"distance_angstrom": 3.67, "interaction_energy_ev": -0.221}
{"distance_angstrom": 3.87, "interaction_energy_ev": -0.200}
{"distance_angstrom": 4.17, "interaction_energy_ev": -0.164}
{"distance_angstrom": 4.47, "interaction_energy_ev": -0.131}
{"distance_angstrom": 4.97, "interaction_energy_ev": -0.088}
{"distance_angstrom": 5.47, "interaction_energy_ev": -0.059}
{"distance_angstrom": 6.47, "interaction_energy_ev": -0.028}
{"distance_angstrom": 7.47, "interaction_energy_ev": -0.014}
{"distance_angstrom": 9.47, "interaction_energy_ev": -0.004}

**NC(=O)NBr and CC=O (acetaldehyde), H···O**

{"distance_angstrom": 1.47, "interaction_energy_ev": -0.117}
{"distance_angstrom": 1.67, "interaction_energy_ev": -0.354}
{"distance_angstrom": 1.87, "interaction_energy_ev": -0.406}
{"distance_angstrom": 2.07, "interaction_energy_ev": -0.379}
{"distance_angstrom": 2.27, "interaction_energy_ev": -0.326}
{"distance_angstrom": 2.57, "interaction_energy_ev": -0.245}
{"distance_angstrom": 2.87, "interaction_energy_ev": -0.179}
{"distance_angstrom": 3.37, "interaction_energy_ev": -0.107}
{"distance_angstrom": 3.87, "interaction_energy_ev": -0.067}
{"distance_angstrom": 4.87, "interaction_energy_ev": -0.030}
{"distance_angstrom": 5.87, "interaction_energy_ev": -0.015}
{"distance_angstrom": 7.87, "interaction_energy_ev": -0.005}

**[C-]#[N+]CS and C=O (formaldehyde), S···O**

{"distance_angstrom": 3.03, "interaction_energy_ev": -0.158}
{"distance_angstrom": 3.23, "interaction_energy_ev": -0.241}
{"distance_angstrom": 3.43, "interaction_energy_ev": -0.260}
{"distance_angstrom": 3.63, "interaction_energy_ev": -0.249}
{"distance_angstrom": 3.83, "interaction_energy_ev": -0.225}
{"distance_angstrom": 4.13, "interaction_energy_ev": -0.184}
{"distance_angstrom": 4.43, "interaction_energy_ev": -0.147}
{"distance_angstrom": 4.93, "interaction_energy_ev": -0.100}
{"distance_angstrom": 5.43, "interaction_energy_ev": -0.070}
{"distance_angstrom": 6.43, "interaction_energy_ev": -0.036}
{"distance_angstrom": 7.43, "interaction_energy_ev": -0.021}
{"distance_angstrom": 9.43, "interaction_energy_ev": -0.009}

**CCCC(=O)O and CSC (dimethyl sulfide), H···S**

{"distance_angstrom": 1.87, "interaction_energy_ev": -0.118}
{"distance_angstrom": 2.07, "interaction_energy_ev": -0.291}
{"distance_angstrom": 2.27, "interaction_energy_ev": -0.330}
{"distance_angstrom": 2.47, "interaction_energy_ev": -0.310}
{"distance_angstrom": 2.67, "interaction_energy_ev": -0.268}
{"distance_angstrom": 2.97, "interaction_energy_ev": -0.201}
{"distance_angstrom": 3.27, "interaction_energy_ev": -0.146}
{"distance_angstrom": 3.77, "interaction_energy_ev": -0.083}
{"distance_angstrom": 4.27, "interaction_energy_ev": -0.049}
{"distance_angstrom": 5.27, "interaction_energy_ev": -0.019}
{"distance_angstrom": 6.27, "interaction_energy_ev": -0.007}
{"distance_angstrom": 8.27, "interaction_energy_ev": -0.002}

**N/C=C/CBr and c1ccncc1 (pyridine), H···N**

{"distance_angstrom": 1.66, "interaction_energy_ev": -0.127}
{"distance_angstrom": 1.86, "interaction_energy_ev": -0.263}
{"distance_angstrom": 2.06, "interaction_energy_ev": -0.294}
{"distance_angstrom": 2.26, "interaction_energy_ev": -0.278}
{"distance_angstrom": 2.46, "interaction_energy_ev": -0.244}
{"distance_angstrom": 2.76, "interaction_energy_ev": -0.190}
{"distance_angstrom": 3.06, "interaction_energy_ev": -0.144}
{"distance_angstrom": 3.56, "interaction_energy_ev": -0.089}
{"distance_angstrom": 4.06, "interaction_energy_ev": -0.057}
{"distance_angstrom": 5.06, "interaction_energy_ev": -0.026}
{"distance_angstrom": 6.06, "interaction_energy_ev": -0.013}
{"distance_angstrom": 8.06, "interaction_energy_ev": -0.005}